Bonds broken and formed (calculated, isolated molecules, 298.15 K, bond dissociation enthalpies in kJ/mol, ±3 kJ/mol):

O=C(CC1CCC1)N=Cc1cccs1 + Br (hydrogen bromide) -> BrCC1CCC1 + O=CN=Cc1cccs1; broken C-C in O=C(CC1CCC1)N=Cc1cccs1 273.5, Br-H in Br (hydrogen bromide) 364.7; formed C-Br in BrCC1CCC1 297.0, C-H in O=CN=Cc1cccs1 295.6; ΔH 638.2 - 592.6 = 45.6 kJ/mol